Bond dissociation enthalpies of FC1CCC=CC1Oc1ccccc1, calculated (gas phase, 298.15 K, ±2 kJ/mol)

| bond | radicals formed | bond dissociation enthalpy (kJ/mol) |
| --- | --- | --- |
| C-F | [F] (fluorine atom) + [CH]1CCC=CC1Oc1ccccc1 | 479.1 |
| C-H | FC1CCC=CC1Oc1cc[c]cc1 + [H] (hydrogen atom) | 475.8 |
| C-H | FC1CCC=CC1Oc1c[c]ccc1 + [H] (hydrogen atom) | 471.0 |
| C-H | FC1CCC=CC1Oc1[c]cccc1 + [H] (hydrogen atom) | 469.0 |
| C-H | FC1CCC=[C]C1Oc1ccccc1 + [H] (hydrogen atom) | 463.8 |
| C-H | FC1CC[C]=CC1Oc1ccccc1 + [H] (hydrogen atom) | 458.9 |
| C-O | [O]C1C=CCCC1F + [c]1ccccc1 (phenyl radical) | 423.5 |
| C-H | F[C]1CCC=CC1Oc1ccccc1 + [H] (hydrogen atom) | 418.1 |
| C-H | FC1[CH]CC=CC1Oc1ccccc1 + [H] (hydrogen atom) | 418.0 |
| C-H | FC1C[CH]C=CC1Oc1ccccc1 + [H] (hydrogen atom) | 352.7 |
| C-H | FC1CCC=C[C]1Oc1ccccc1 + [H] (hydrogen atom) | 342.6 |
| C-O | FC1[CH]C=CCC1 + [O]c1ccccc1 (phenoxy radical) | 216.9 |